# Enthalpies of homolysis, calculated (gas phase, 298.15 K, from a machine-learned potential, ±3 kJ/mol)

## CCC#CCC(C)(C)C

bond	radicals formed	enthalpy of homolysis (kJ/mol)
C-C	[CH3] + [CH2]C#CCC(C)(C)C	327.4
C-C	[CH2]C + [C]#CCC(C)(C)C	517.8
C-C	[C]#CCC + [CH2]C(C)(C)C	526.2
C-C	[CH2]C#CCC + C[C](C)C	320.2
C-C	CCC#CC[C](C)C + [CH3]	371.7
C-H	[CH2]CC#CCC(C)(C)C + [H]	427.8
C-H	C[CH]C#CCC(C)(C)C + [H]	369.1
C-H	CCC#C[CH]C(C)(C)C + [H]	375.2
C-H	[CH2]C(C)(C)CC#CCC + [H]	429.0

## COP(=O)(OC)Oc1ccc(NC(C)=O)o1

bond	radicals formed	enthalpy of homolysis (kJ/mol)
C-O	[CH3] + COP([O])(=O)Oc1ccc(NC(C)=O)o1	273.1
O-P	C[O] + CO[P](=O)Oc1ccc(NC(C)=O)o1	471.8
O-P	CO[P](=O)OC + CC(=O)Nc1ccc([O])o1	267.5
C-O	COP([O])(=O)OC + CC(=O)Nc1cc[c]o1	462.8
C-N	COP(=O)(OC)Oc1cc[c]o1 + CC([NH])=O	490.8
C-N	COP(=O)(OC)Oc1ccc([NH])o1 + C[C]=O	288.6
C-C	COP(=O)(OC)Oc1ccc(N[C]=O)o1 + [CH3]	374.0
C-H	[CH2]OP(=O)(OC)Oc1ccc(NC(C)=O)o1 + [H]	419.2
C-H	COP(=O)(OC)Oc1[c]cc(NC(C)=O)o1 + [H]	511.4
C-H	COP(=O)(OC)Oc1c[c]c(NC(C)=O)o1 + [H]	508.9
N-H	COP(=O)(OC)Oc1ccc([N]C(C)=O)o1 + [H]	344.8
C-H	[CH2]C(=O)Nc1ccc(OP(=O)(OC)OC)o1 + [H]	409.9

## C=Cc1ccc2cccc(C=O)c2c1

bond	radicals formed	enthalpy of homolysis (kJ/mol)
C-C	[CH]=C + O=Cc1cccc2cc[c]cc12	487.5
C-C	C=Cc1ccc2ccc[c]c2c1 + [CH]=O	412.1
C-H	[CH]=Cc1ccc2cccc(C=O)c2c1 + [H]	463.5
C-H	C=[C]c1ccc2cccc(C=O)c2c1 + [H]	427.7
C-H	C=Cc1[c]cc2cccc(C=O)c2c1 + [H]	469.2
C-H	C=Cc1c[c]c2cccc(C=O)c2c1 + [H]	472.7
C-H	C=Cc1ccc2[c]ccc(C=O)c2c1 + [H]	472.9
C-H	C=Cc1ccc2c[c]cc(C=O)c2c1 + [H]	474.1
C-H	C=Cc1ccc2cc[c]c(C=O)c2c1 + [H]	473.7
C-H	C=Cc1ccc2cccc([C]=O)c2c1 + [H]	377.4
C-H	C=Cc1[c]c2c(C=O)cccc2cc1 + [H]	470.9

## CS(=O)(=O)C1(C(F)(F)F)CC(C(F)(F)F)c2ccnc(Cl)c2C1F

bond	radicals formed	enthalpy of homolysis (kJ/mol)
C-S	[CH3] + O=[S](=O)C1(C(F)(F)F)CC(C(F)(F)F)c2ccnc(Cl)c2C1F	297.8
C-S	C[S](=O)=O + FC1[C](C(F)(F)F)CC(C(F)(F)F)c2ccnc(Cl)c21	253.2
C-C	CS(=O)(=O)[C]1CC(C(F)(F)F)c2ccnc(Cl)c2C1F + F[C](F)F	368.2
C-F	CS(=O)(=O)C1([C](F)F)CC(C(F)(F)F)c2ccnc(Cl)c2C1F + [F]	514.9
C-C	CS(=O)(=O)C1(C(F)(F)F)C[CH]c2ccnc(Cl)c2C1F + F[C](F)F	357.4
C-F	CS(=O)(=O)C1(C(F)(F)F)CC([C](F)F)c2ccnc(Cl)c2C1F + [F]	525.3
C-Cl	CS(=O)(=O)C1(C(F)(F)F)CC(C(F)(F)F)c2ccn[c]c2C1F + [Cl]	383.3
C-F	CS(=O)(=O)C1(C(F)(F)F)[CH]c2c(ccnc2Cl)C(C(F)(F)F)C1 + [F]	390.4
C-H	[CH2]S(=O)(=O)C1(C(F)(F)F)CC(C(F)(F)F)c2ccnc(Cl)c2C1F + [H]	441.8
C-H	CS(=O)(=O)C1(C(F)(F)F)[CH]C(C(F)(F)F)c2ccnc(Cl)c2C1F + [H]	419.2
C-H	CS(=O)(=O)C1(C(F)(F)F)C[C](C(F)(F)F)c2ccnc(Cl)c2C1F + [H]	376.5
C-H	CS(=O)(=O)C1(C(F)(F)F)CC(C(F)(F)F)c2[c]cnc(Cl)c2C1F + [H]	476.5
C-H	CS(=O)(=O)C1(C(F)(F)F)CC(C(F)(F)F)c2c[c]nc(Cl)c2C1F + [H]	458.5
C-H	CS(=O)(=O)C1(C(F)(F)F)CC(C(F)(F)F)c2ccnc(Cl)c2[C]1F + [H]	369.8